**Bond dissociation enthalpy by substituent (calculated, gas phase, 298.15 K, from a machine-learned potential, ±2 kJ/mol)**

substituent	molecule	product	bond dissociation enthalpy (kJ/mol)
hydroxymethyl	OCCBC1CCC1	OCC[B]C1CCC1 + [H]	431
cyclopropyl	B(CC1CC1)C1CCC1	[B](CC1CC1)C1CCC1 + [H]	432
carbamoyl	NC(=O)CBC1CCC1	NC(=O)C[B]C1CCC1 + [H]	433
hydroxy	OCBC1CCC1	OC[B]C1CCC1 + [H]	433
H	CBC1CCC1	C[B]C1CCC1 + [H]	433
cyclobutyl	B(CC1CCC1)C1CCC1	[B](CC1CCC1)C1CCC1 + [H]	434
phenyl	B(Cc1ccccc1)C1CCC1	[B](Cc1ccccc1)C1CCC1 + [H]	434
4-nitrophenyl	O=[N+]([O-])c1ccc(CBC2CCC2)cc1	O=[N+]([O-])c1ccc(C[B]C2CCC2)cc1 + [H]	434
4-pyridyl	B(Cc1ccncc1)C1CCC1	[B](Cc1ccncc1)C1CCC1 + [H]	434